Enthalpies of homolysis, calculated (isolated molecules, 298.15 K, from a machine-learned potential, ±2 kJ/mol):

C#CCSc1snc(Br)c1F:

bond	radicals formed	enthalpy of homolysis (kJ/mol)
C-C	[C]#C + [CH2]Sc1snc(Br)c1F	491
C-S	C#C[CH2] + Fc1c(Br)nsc1[S]	225
C-S	C#CC[S] + Fc1[c]snc1Br	391
C-Br	C#CCSc1sn[c]c1F + [Br] (bromine atom)	332
C-F	C#CCSc1[c]c(Br)ns1 + [F] (fluorine atom)	525
C-H	[C]#CCSc1snc(Br)c1F + [H] (hydrogen atom)	560
C-H	C#C[CH]Sc1snc(Br)c1F + [H] (hydrogen atom)	356

Sc1nnco1:

bond	radicals formed	enthalpy of homolysis (kJ/mol)
C-S	[SH] (sulfanyl radical) + [c]1nnco1	400
S-H	[S]c1nnco1 + [H] (hydrogen atom)	347
C-H	Sc1nn[c]o1 + [H] (hydrogen atom)	507

COCOS(=O)(=O)O:

bond	radicals formed	enthalpy of homolysis (kJ/mol)
C-O	[CH3] (methyl radical) + [O]COS(=O)(=O)O	355
C-O	C[O] (methoxy radical) + [CH2]OS(=O)(=O)O	392
C-O	[CH2]OC + [O]S(=O)(=O)O	389
O-S	COC[O] + O=[S](=O)O	350
O-S	COCO[S](=O)=O + [OH] (hydroxyl radical)	394
C-H	[CH2]OCOS(=O)(=O)O + [H] (hydrogen atom)	415
C-H	CO[CH]OS(=O)(=O)O + [H] (hydrogen atom)	423
O-H	COCOS([O])(=O)=O + [H] (hydrogen atom)	464

C#Cc1ccc(N(C)C)[nH]1:

bond	radicals formed	enthalpy of homolysis (kJ/mol)
C-C	[C]#C + CN(C)c1cc[c][nH]1	619
C-N	C#Cc1cc[c][nH]1 + C[N]C	424
C-N	C#Cc1ccc([N]C)[nH]1 + [CH3] (methyl radical)	250
C-H	[C]#Cc1ccc(N(C)C)[nH]1 + [H] (hydrogen atom)	477
C-H	C#Cc1[c]cc(N(C)C)[nH]1 + [H] (hydrogen atom)	500
C-H	C#Cc1c[c]c(N(C)C)[nH]1 + [H] (hydrogen atom)	501
C-H	C#Cc1ccc(N([CH2])C)[nH]1 + [H] (hydrogen atom)	381
N-H	C#CC1=CC=C(N(C)C)[N]1 + [H] (hydrogen atom)	316

C=CC=Cc1ccccc1:

bond	radicals formed	enthalpy of homolysis (kJ/mol)
C-C	[CH]=C (vinyl radical) + [CH]=Cc1ccccc1	488
C-C	[CH]=CC=C + [c]1ccccc1 (phenyl radical)	493
C-H	[CH]=CC=Cc1ccccc1 + [H] (hydrogen atom)	468
C-H	C=[C]C=Cc1ccccc1 + [H] (hydrogen atom)	411
C-H	C=C[C]=Cc1ccccc1 + [H] (hydrogen atom)	428
C-H	C=CC=[C]c1ccccc1 + [H] (hydrogen atom)	441
C-H	C=CC=Cc1[c]cccc1 + [H] (hydrogen atom)	469
C-H	C=CC=Cc1c[c]ccc1 + [H] (hydrogen atom)	471
C-H	C=CC=Cc1cc[c]cc1 + [H] (hydrogen atom)	473

C[Si](C)(C)C(N)Cc1ccc(F)cc1:

bond	radicals formed	enthalpy of homolysis (kJ/mol)
C-Si	[CH3] (methyl radical) + C[Si](C)C(N)Cc1ccc(F)cc1	388
C-Si	C[Si](C)C + N[CH]Cc1ccc(F)cc1	334
C-N	C[Si](C)(C)[CH]Cc1ccc(F)cc1 + [NH2] (amino radical)	341
C-C	C[Si](C)(C)[CH]N + [CH2]c1ccc(F)cc1	274
C-C	[CH2]C(N)[Si](C)(C)C + Fc1cc[c]cc1	426
C-F	C[Si](C)(C)C(N)Cc1cc[c]cc1 + [F] (fluorine atom)	530
C-H	[CH2][Si](C)(C)C(N)Cc1ccc(F)cc1 + [H] (hydrogen atom)	423
C-H	C[Si](C)(C)[C](N)Cc1ccc(F)cc1 + [H] (hydrogen atom)	358
N-H	C[Si](C)(C)C([NH])Cc1ccc(F)cc1 + [H] (hydrogen atom)	400
C-H	C[Si](C)(C)C(N)[CH]c1ccc(F)cc1 + [H] (hydrogen atom)	361
C-H	C[Si](C)(C)C(N)Cc1[c]cc(F)cc1 + [H] (hydrogen atom)	472
C-H	C[Si](C)(C)C(N)Cc1c[c]c(F)cc1 + [H] (hydrogen atom)	481

COC(=O)C1CCN(OC(C)=O)CC1:

bond	radicals formed	enthalpy of homolysis (kJ/mol)
C-O	[CH3] (methyl radical) + CC(=O)ON1CCC(C([O])=O)CC1	365
C-O	C[O] (methoxy radical) + CC(=O)ON1CCC([C]=O)CC1	419
C-C	CO[C]=O + CC(=O)ON1CC[CH]CC1	387
N-O	COC(=O)C1CC[N]CC1 + CC([O])=O	231
C-O	COC(=O)C1CCN([O])CC1 + C[C]=O (acetyl radical)	279
C-C	COC(=O)C1CCN(O[C]=O)CC1 + [CH3] (methyl radical)	384
C-H	[CH2]OC(=O)C1CCN(OC(C)=O)CC1 + [H] (hydrogen atom)	416
C-H	COC(=O)[C]1CCN(OC(C)=O)CC1 + [H] (hydrogen atom)	382
C-H	COC(=O)C1[CH]CN(OC(C)=O)CC1 + [H] (hydrogen atom)	423
C-H	COC(=O)C1C[CH]N(OC(C)=O)CC1 + [H] (hydrogen atom)	398
C-H	[CH2]C(=O)ON1CCC(C(=O)OC)CC1 + [H] (hydrogen atom)	417

C=C(C)C(Cl)CCS(C)(=O)=O:

bond	radicals formed	enthalpy of homolysis (kJ/mol)
C-C	C=[C]C(Cl)CCS(C)(=O)=O + [CH3] (methyl radical)	417
C-C	C=[C]C + CS(=O)(=O)CC[CH]Cl	406
C-Cl	C=C(C)[CH]CCS(C)(=O)=O + [Cl] (chlorine atom)	305
C-C	C=C(C)[CH]Cl + [CH2]CS(C)(=O)=O	314
C-C	[CH2]C(Cl)C(=C)C + [CH2]S(C)(=O)=O	389
C-S	[CH2]CC(Cl)C(=C)C + C[S](=O)=O	302
C-S	C=C(C)C(Cl)CC[S](=O)=O + [CH3] (methyl radical)	301
C-H	[CH]=C(C)C(Cl)CCS(C)(=O)=O + [H] (hydrogen atom)	470
C-H	[CH2]C(=C)C(Cl)CCS(C)(=O)=O + [H] (hydrogen atom)	373
C-H	C=C(C)[C](Cl)CCS(C)(=O)=O + [H] (hydrogen atom)	357
C-H	C=C(C)C(Cl)[CH]CS(C)(=O)=O + [H] (hydrogen atom)	410
C-H	C=C(C)C(Cl)C[CH]S(C)(=O)=O + [H] (hydrogen atom)	424
C-H	[CH2]S(=O)(=O)CCC(Cl)C(=C)C + [H] (hydrogen atom)	438